# Calculated enthalpies of homolysis (gas phase, 298.15 K, ±2 kJ/mol)

## Fc1ccc(C=CC[SiH3])cc1

| bond | radicals formed | enthalpy of homolysis (kJ/mol) |
| --- | --- | --- |
| C-F | [F] (fluorine atom) + [SiH3]CC=Cc1cc[c]cc1 | 530 |
| C-C | Fc1cc[c]cc1 + [CH]=CC[SiH3] | 492 |
| C-C | [CH]=Cc1ccc(F)cc1 + [CH2][SiH3] | 415 |
| C-Si | [CH2]C=Cc1ccc(F)cc1 + [SiH3] | 284 |
| C-H | Fc1[c]cc(C=CC[SiH3])cc1 + [H] (hydrogen atom) | 481 |
| C-H | Fc1c[c]c(C=CC[SiH3])cc1 + [H] (hydrogen atom) | 470 |
| C-H | Fc1ccc([C]=CC[SiH3])cc1 + [H] (hydrogen atom) | 437 |
| C-H | Fc1ccc(C=[C]C[SiH3])cc1 + [H] (hydrogen atom) | 447 |
| C-H | Fc1ccc(C=C[CH][SiH3])cc1 + [H] (hydrogen atom) | 338 |
| Si-H | Fc1ccc(C=CC[SiH2])cc1 + [H] (hydrogen atom) | 385 |

## NCC=CC[SiH3]

| bond | radicals formed | enthalpy of homolysis (kJ/mol) |
| --- | --- | --- |
| C-N | [NH2] (amino radical) + [CH2]C=CC[SiH3] | 293 |
| C-C | [CH2]N + [CH]=CC[SiH3] | 392 |
| C-C | [CH]=CCN + [CH2][SiH3] | 415 |
| C-Si | [CH2]C=CCN + [SiH3] | 302 |
| N-H | [NH]CC=CC[SiH3] + [H] (hydrogen atom) | 420 |
| C-H | N[CH]C=CC[SiH3] + [H] (hydrogen atom) | 324 |
| C-H | NC[C]=CC[SiH3] + [H] (hydrogen atom) | 454 |
| C-H | NCC=[C]C[SiH3] + [H] (hydrogen atom) | 448 |
| C-H | NCC=C[CH][SiH3] + [H] (hydrogen atom) | 359 |
| Si-H | NCC=CC[SiH2] + [H] (hydrogen atom) | 386 |